**Tautomeric equilibria (calculated, gas phase, 298.15 K, machine-learned potential, ±2 kJ/mol)**

| tautomer A | tautomer B | ΔH (A to B) (kJ/mol) | ΔG (A to B) (kJ/mol) |
| --- | --- | --- | --- |
| O=C1CC(OC(F)(F)F)C(=O)N1 | OC1=CC(OC(F)(F)F)C(O)=N1 | 139.2 | 139.7 |
| O=C1CC(OC(F)(F)F)C(=O)N1 | O=C1NC(O)=CC1OC(F)(F)F | 96.1 | 95.0 |
| O=C1CC(OC(F)(F)F)C(=O)N1 | O=C1CC(OC(F)(F)F)C(O)=N1 | 65.5 | 65.9 |
| O=C1CC(OC(F)(F)F)C(=O)N1 | OC1=NC(O)=C(OC(F)(F)F)C1 | 133.9 | 133.8 |
| O=C1CC(Oc2ccccc2)C(=O)N1 | O=C1CC(Oc2ccccc2)=C(O)N1 | 95.5 | 92.8 |
| O=C1CC(Oc2ccccc2)C(=O)N1 | O=C1CC(Oc2ccccc2)C(O)=N1 | 66.5 | 66.2 |
| O=C1CC(Oc2ccccc2)C(=O)N1 | OC1=NC(O)=C(Oc2ccccc2)C1 | 137.1 | 136.4 |
| O=C1CC(Oc2ccccc2)C(=O)N1 | O=C1NC(O)=CC1Oc1ccccc1 | 100.4 | 99.2 |
| O=C1CC([N+](=O)[O-])C(=O)N1 | O=C1N=C(O)CC1[N+](=O)[O-] | 61.3 | 61.8 |
| O=C1CC([N+](=O)[O-])C(=O)N1 | O=C1CC([N+](=O)[O-])C(O)=N1 | 66.2 | 66.3 |
| O=C1CC([N+](=O)[O-])C(=O)N1 | O=[N+]([O-])c1cc(O)[nH]c1O | 93.1 | 95.0 |
| O=C1CC([N+](=O)[O-])C(=O)N1 | O=C1NC(O)=CC1=[N+]([O-])O | 89.7 | 93.0 |
| O=C1CC([SiH3])C(=O)N1 | Oc1cc([SiH3])c(O)[nH]1 | 135.3 | 133.0 |
| O=C1CC([SiH3])C(=O)N1 | O=C1NC(O)=CC1[SiH3] | 94.7 | 94.0 |
| O=C1CC([SiH3])C(=O)N1 | O=C1CC([SiH3])C(O)=N1 | 68.4 | 68.9 |
| O=C1CC([SiH3])C(=O)N1 | O=C1N=C(O)CC1[SiH3] | 65.8 | 66.3 |